Bond strengths of C[Si](C)(C)C1COCC(CCCc2nnco2)C1, calculated (gas phase, 298.15 K, ±0.7 kcal/mol)

| bond | radicals formed | bond dissociation enthalpy (kcal/mol) |
| --- | --- | --- |
| C-Si | [CH3] + C[Si](C)C1COCC(CCCc2nnco2)C1 | 92.5 |
| C-Si | C[Si](C)C + [CH]1COCC(CCCc2nnco2)C1 | 89.7 |
| C-C | C[Si](C)(C)C1C[CH]COC1 + [CH2]CCc1nnco1 | 90.6 |
| C-C | [CH2]C1COCC([Si](C)(C)C)C1 + [CH2]Cc1nnco1 | 90.4 |
| C-C | [CH2]CC1COCC([Si](C)(C)C)C1 + [CH2]c1nnco1 | 80.9 |
| C-C | [CH2]CCC1COCC([Si](C)(C)C)C1 + [c]1nnco1 | 116.5 |
| C-H | [CH2][Si](C)(C)C1COCC(CCCc2nnco2)C1 + [H] | 101.0 |
| C-H | C[Si](C)(C)[C]1COCC(CCCc2nnco2)C1 + [H] | 94.8 |
| C-H | C[Si](C)(C)C1[CH]OCC(CCCc2nnco2)C1 + [H] | 95.9 |
| C-H | C[Si](C)(C)C1CO[CH]C(CCCc2nnco2)C1 + [H] | 95.9 |
| C-H | C[Si](C)(C)C1COC[C](CCCc2nnco2)C1 + [H] | 96.1 |
| C-H | C[Si](C)(C)C1COCC([CH]CCc2nnco2)C1 + [H] | 97.3 |
| C-H | C[Si](C)(C)C1COCC(C[CH]Cc2nnco2)C1 + [H] | 98.8 |
| C-H | C[Si](C)(C)C1COCC(CC[CH]c2nnco2)C1 + [H] | 89.9 |
| C-H | C[Si](C)(C)C1COCC(CCCc2nn[c]o2)C1 + [H] | 120.7 |
| C-H | C[Si](C)(C)C1[CH]C(CCCc2nnco2)COC1 + [H] | 98.6 |